## Conformers of O=[N+]([O-])[C@@]1(F)CCNS1 (calculated, gas phase, atoms numbered as in the SMILES, hydrogens last, from a machine-learned potential, ±0.4 kJ/mol)

conformer	shape	relative energy (kJ/mol)
1	O1-N2-C4-F5 10°	0.00
2	O1-N2-C4-F5 -149°	2.94
3	O1-N2-C4-F5 -147°	23.79
4	O1-N2-C4-F5 55°	25.23